Geometry and vibrations, computed (isolated molecules, Å, at the energy minimum)

CC(C)c1coc(F)n1, C6H8FNO

Frequencies (harmonic, cm-1): 62, 121, 168, 226, 263, 288, 317, 436, 447, 519, 618, 678, 738, 754, 754, 900, 936, 978, 987, 1015, 1086, 1115, 1141, 1190, 1228, 1328, 1342, 1364, 1402, 1420, 1431, 1494, 1500, 1509, 1520, 1652, 1681, 3039, 3041, 3042, 3118, 3121, 3122, 3126, 3307
Zero-point energy: 356.0 kJ/mol
Entropy at 298.15 K (vibrations below 60 cm^-1 counted as 60): 378.6 J/(mol K)
Rotational constants (GHz): 3.522, 1.012, 0.944

17
CC(C)c1coc(F)n1 C6H8FNO
C -1.450 -0.737 -0.998
C -0.035 -0.804 -0.428
C 1.002 -0.562 -1.523
C 0.131 0.187 0.674
C 0.421 -0.001 1.977
O 0.468 1.240 2.593
C 0.198 2.069 1.590
F 0.179 3.330 1.910
N -0.014 1.565 0.437
H -1.573 -1.469 -1.796
H -2.196 -0.935 -0.229
H -1.640 0.255 -1.408
H 0.127 -1.795 0.003
H 0.873 0.436 -1.942
H 2.015 -0.640 -1.133
H 0.882 -1.289 -2.326
H 0.611 -0.852 2.600

c1c[nH]c(C[C@@H]2[C@@H]3CCCCCC[C@@H]3CC[C@@H]3CCCC[C@@H]32)c1, C22H35N

Frequencies (harmonic, cm-1): 31, 40, 48, 60, 78, 88, 126, 138, 161, 173, 198, 220, 228, 235, 258, 274, 288, 312, 329, 340, 352, 377, 404, 406, 426, 445, 473, 478, 492, 534, 566, 601, 628, 630, 657, 682, 715, 729, 743, 772, 784, 800, 816, 828, 837, 847, 855, 865, 872, 890, 896, 904, 908, 929, 942, 959, 961, 972, 988, 1003, 1015, 1035, 1042, 1045, 1051, 1056, 1070, 1084, 1098, 1108, 1113, 1117, 1129, 1130, 1138, 1139, 1156, 1158, 1171, 1188, 1193, 1216, 1228, 1244, 1250, 1257, 1262, 1275, 1285, 1289, 1295, 1298, 1306, 1312, 1318, 1325, 1334, 1341, 1347, 1354, 1366, 1369, 1371, 1380, 1380, 1385, 1387, 1391, 1392, 1394, 1404, 1406, 1418, 1421, 1427, 1436, 1442, 1469, 1485, 1486, 1488, 1489, 1490, 1491, 1495, 1497, 1499, 1502, 1506, 1513, 1514, 1521, 1621, 2954, 2980, 2982, 2987, 3002, 3010, 3012, 3012, 3017, 3017, 3018, 3020, 3022, 3028, 3029, 3030, 3034, 3050, 3055, 3061, 3061, 3061, 3066, 3068, 3072, 3074, 3076, 3080, 3091, 3093, 3112, 3240, 3254, 3274, 3680
Zero-point energy: 1410.5 kJ/mol
Entropy at 298.15 K (vibrations below 60 cm^-1 counted as 60): 618.5 J/(mol K)
Rotational constants (GHz): 0.353, 0.192, 0.149

58
c1c[nH]c(C[C@@H]2[C@@H]3CCCCCC[C@@H]3CC[C@@H]3CCCC[C@@H]32)c1 C22H35N
C -0.125 1.753 -4.980
C -0.235 2.901 -4.238
N 0.257 2.634 -2.985
C 0.682 1.332 -2.908
C 1.223 0.756 -1.645
C 0.226 0.771 -0.468
C 0.931 0.310 0.822
C 1.558 -1.099 0.693
C 3.088 -1.130 0.765
C 3.643 -1.298 2.175
C 3.226 -0.240 3.196
C 1.805 -0.366 3.787
C 0.805 0.712 3.353
C 0.024 0.514 2.048
C -1.063 -0.560 2.162
C -2.369 -0.223 1.440
C -2.296 0.470 0.064
C -3.596 0.185 -0.704
C -3.667 -1.259 -1.205
C -2.429 -1.649 -2.008
C -1.138 -1.350 -1.246
C -1.119 0.132 -0.866
C 0.453 0.761 -4.138
H -0.421 1.639 -6.008
H -0.610 3.875 -4.493
H 0.294 3.292 -2.229
H 1.549 -0.261 -1.863
H 2.120 1.303 -1.337
H -0.021 1.827 -0.291
H 1.762 1.016 0.943
H 1.246 -1.542 -0.250
H 1.172 -1.768 1.462
H 3.495 -0.219 0.317
H 3.459 -1.959 0.159
H 3.353 -2.282 2.555
H 4.734 -1.306 2.111
H 3.355 0.756 2.761
H 3.938 -0.294 4.022
H 1.401 -1.362 3.594
H 1.893 -0.295 4.872
H 1.344 1.663 3.293
H 0.064 0.837 4.147
H -0.490 1.470 1.891
H -0.688 -1.515 1.795
H -1.300 -0.725 3.217
H -2.966 0.432 2.081
H -2.944 -1.146 1.352
H -2.248 1.550 0.242
H -3.652 0.860 -1.562
H -4.459 0.401 -0.069
H -4.563 -1.390 -1.814
H -3.771 -1.941 -0.358
H -2.478 -2.706 -2.275
H -2.411 -1.083 -2.944
H -0.284 -1.596 -1.880
H -1.072 -1.985 -0.358
H -1.367 0.655 -1.799
H 0.678 -0.259 -4.398

c1c[nH]c(C[C@@H]2[C@@H]3CCCCCC[C@H]3CC[C@@H]3CCCC[C@H]32)c1, C22H35N

Frequencies (harmonic, cm-1): 26, 46, 52, 55, 64, 92, 117, 152, 180, 186, 189, 218, 234, 258, 275, 296, 302, 314, 332, 340, 355, 365, 408, 414, 443, 453, 474, 484, 498, 525, 530, 537, 571, 611, 627, 668, 715, 736, 746, 748, 790, 800, 801, 830, 835, 852, 869, 871, 872, 882, 896, 916, 935, 936, 959, 961, 975, 977, 991, 1007, 1016, 1043, 1044, 1051, 1057, 1070, 1078, 1088, 1101, 1102, 1111, 1120, 1134, 1135, 1137, 1143, 1149, 1157, 1163, 1170, 1194, 1202, 1228, 1234, 1245, 1258, 1260, 1276, 1279, 1292, 1296, 1305, 1309, 1315, 1324, 1330, 1335, 1339, 1343, 1361, 1366, 1370, 1375, 1379, 1384, 1385, 1389, 1391, 1392, 1396, 1398, 1401, 1407, 1408, 1414, 1435, 1441, 1469, 1479, 1481, 1483, 1489, 1490, 1491, 1493, 1495, 1500, 1502, 1509, 1512, 1515, 1517, 1621, 2963, 2989, 2993, 2996, 2999, 3004, 3006, 3012, 3014, 3015, 3016, 3020, 3020, 3028, 3030, 3039, 3043, 3047, 3048, 3049, 3056, 3060, 3062, 3065, 3066, 3070, 3075, 3077, 3085, 3087, 3095, 3238, 3253, 3272, 3681
Zero-point energy: 1410.0 kJ/mol
Entropy at 298.15 K (vibrations below 60 cm^-1 counted as 60): 617.0 J/(mol K)
Rotational constants (GHz): 0.341, 0.202, 0.158

58
c1c[nH]c(C[C@@H]2[C@@H]3CCCCCC[C@H]3CC[C@@H]3CCCC[C@H]32)c1 C22H35N
C 1.272 2.952 3.431
C 0.626 3.707 2.487
N 0.841 3.119 1.266
C 1.614 1.995 1.408
C 1.948 1.122 0.246
C 0.698 0.551 -0.469
C -0.224 -0.109 0.581
C 0.346 -1.433 1.107
C -0.113 -1.853 2.509
C -1.588 -2.259 2.646
C -2.542 -1.181 3.183
C -2.368 0.249 2.678
C -2.625 0.491 1.194
C -1.721 -0.248 0.198
C -2.088 0.188 -1.217
C -1.450 -0.654 -2.318
C -0.045 -0.269 -2.773
C 0.316 -1.140 -3.979
C 1.670 -0.795 -4.577
C 2.744 -0.885 -3.507
C 2.402 0.003 -2.318
C 1.044 -0.341 -1.688
C 1.895 1.868 2.748
H 1.298 3.154 4.488
H 0.046 4.608 2.577
H 0.475 3.455 0.394
H 2.541 1.691 -0.470
H 2.590 0.320 0.610
H 0.168 1.426 -0.863
H -0.191 0.583 1.422
H 1.437 -1.371 1.130
H 0.102 -2.241 0.409
H 0.125 -1.055 3.219
H 0.504 -2.706 2.800
H -1.654 -3.105 3.334
H -1.944 -2.641 1.688
H -3.570 -1.505 3.000
H -2.426 -1.149 4.269
H -3.064 0.879 3.238
H -1.375 0.612 2.949
H -3.665 0.237 0.966
H -2.523 1.566 1.005
H -1.975 -1.309 0.239
H -1.867 1.248 -1.371
H -3.174 0.098 -1.304
H -1.446 -1.705 -2.005
H -2.090 -0.610 -3.204
H -0.081 0.776 -3.114
H 0.322 -2.188 -3.658
H -0.469 -1.049 -4.733
H 1.898 -1.458 -5.413
H 1.642 0.224 -4.976
H 2.827 -1.923 -3.167
H 3.718 -0.605 -3.910
H 2.390 1.049 -2.648
H 3.193 -0.082 -1.574
H 1.108 -1.382 -1.349
H 2.482 1.077 3.185

O=C(CCCO)[C@@H](O)F, C5H9FO3

Frequencies (harmonic, cm-1): 62, 87, 111, 171, 214, 251, 293, 308, 394, 428, 501, 560, 632, 637, 648, 786, 861, 911, 949, 1027, 1042, 1079, 1099, 1144, 1160, 1219, 1230, 1294, 1325, 1369, 1372, 1390, 1401, 1429, 1476, 1490, 1494, 1520, 1781, 3048, 3054, 3057, 3096, 3109, 3116, 3127, 3644, 3815
Zero-point energy: 384.1 kJ/mol
Entropy at 298.15 K (vibrations below 60 cm^-1 counted as 60): 399.8 J/(mol K)
Rotational constants (GHz): 2.290, 1.196, 1.081

18
O=C(CCCO)[C@@H](O)F C5H9FO3
O 1.204 -1.596 -0.660
C 0.923 -0.429 -0.810
C 0.967 0.572 0.326
C 0.344 0.007 1.597
C -1.171 0.039 1.525
O -1.670 -0.558 0.326
C 0.470 0.065 -2.184
O -0.890 -0.005 -2.316
F 0.904 1.376 -2.328
H 2.023 0.800 0.486
H 0.485 1.502 0.026
H 0.698 -1.014 1.746
H 0.659 0.590 2.463
H -1.525 1.069 1.494
H -1.615 -0.445 2.396
H -1.436 -1.490 0.329
H 0.938 -0.514 -2.975
H -1.308 0.031 -1.441

CCc1cccc(Br)n1, C7H8BrN

Frequencies (harmonic, cm-1): 40, 123, 161, 184, 248, 306, 318, 403, 443, 540, 628, 675, 751, 790, 810, 841, 910, 995, 1003, 1005, 1070, 1094, 1112, 1154, 1182, 1254, 1261, 1305, 1370, 1409, 1445, 1473, 1490, 1505, 1517, 1605, 1630, 3043, 3055, 3099, 3122, 3133, 3191, 3206, 3230
Zero-point energy: 353.7 kJ/mol
Entropy at 298.15 K (vibrations below 60 cm^-1 counted as 60): 392.1 J/(mol K)
Rotational constants (GHz): 2.085, 0.646, 0.511

17
CCc1cccc(Br)n1 C7H8BrN
C -2.098 -1.268 0.586
C -1.309 -0.947 -0.681
C -0.112 -0.094 -0.380
C 1.185 -0.595 -0.419
C 2.245 0.246 -0.101
C 1.986 1.562 0.245
C 0.652 1.956 0.251
Br 0.247 3.753 0.705
N -0.369 1.182 -0.042
H -2.400 -0.347 1.082
H -2.992 -1.842 0.349
H -1.494 -1.849 1.282
H -0.985 -1.866 -1.169
H -1.946 -0.405 -1.379
H 1.357 -1.625 -0.698
H 3.263 -0.118 -0.126
H 2.770 2.258 0.495